# Effects of one substituent, calculated (isolated molecules, 298.15 K, machine-learned potential, ±0.03 eV)

## Bond dissociation enthalpy

substituent    molecule                product                          bond dissociation enthalpy (eV)
hydroxymethyl  COP(=O)(OC)OCCCCO       COP(=O)(OC)OCC[CH]CO + [H]       4.286
acetoxy        COP(=O)(OC)OCCCOC(C)=O  COP(=O)(OC)OCC[CH]OC(C)=O + [H]  4.243
mercapto       COP(=O)(OC)OCCCS        COP(=O)(OC)OCC[CH]S + [H]        4.147
H              CCCOP(=O)(OC)OC         [CH2]CCOP(=O)(OC)OC + [H]        4.413
methoxy        COCCCOP(=O)(OC)OC       CO[CH]CCOP(=O)(OC)OC + [H]       4.093
carboxy        COP(=O)(OC)OCCCC(=O)O   COP(=O)(OC)OCC[CH]C(=O)O + [H]   4.134
acetyl         COP(=O)(OC)OCCCC(C)=O   COP(=O)(OC)OCC[CH]C(C)=O + [H]   4.081
hydroxy        COP(=O)(OC)OCCCO        COP(=O)(OC)OCC[CH]O + [H]        4.093

substituent      molecule                       product                                bond dissociation enthalpy (eV)
methoxycarbonyl  COC(=O)c1cccc(OCC(F)(F)F)c1    COC(=O)c1cc[c]c(OCC(F)(F)F)c1 + [H]    4.923
acetoxy          CC(=O)Oc1cccc(OCC(F)(F)F)c1    CC(=O)Oc1cc[c]c(OCC(F)(F)F)c1 + [H]    4.928
vinyl            C=Cc1cccc(OCC(F)(F)F)c1        C=Cc1cc[c]c(OCC(F)(F)F)c1 + [H]        4.905
mercapto         FC(F)(F)COc1cccc(S)c1          FC(F)(F)COc1[c]ccc(S)c1 + [H]          4.916
phenyl           FC(F)(F)COc1cccc(-c2ccccc2)c1  FC(F)(F)COc1[c]ccc(-c2ccccc2)c1 + [H]  4.900
hydroxy          Oc1cccc(OCC(F)(F)F)c1          Oc1cc[c]c(OCC(F)(F)F)c1 + [H]          4.935
chloro           FC(F)(F)COc1cccc(Cl)c1         FC(F)(F)COc1[c]ccc(Cl)c1 + [H]         4.922
aminomethyl      NCc1cccc(OCC(F)(F)F)c1         NCc1cc[c]c(OCC(F)(F)F)c1 + [H]         4.891
dimethylamino    CN(C)c1cccc(OCC(F)(F)F)c1      CN(C)c1cc[c]c(OCC(F)(F)F)c1 + [H]      4.934
fluoro           Fc1cccc(OCC(F)(F)F)c1          Fc1cc[c]c(OCC(F)(F)F)c1 + [H]          4.928
carbamoyl        NC(=O)c1cccc(OCC(F)(F)F)c1     NC(=O)c1cc[c]c(OCC(F)(F)F)c1 + [H]     4.933
hydroxymethyl    OCc1cccc(OCC(F)(F)F)c1         OCc1cc[c]c(OCC(F)(F)F)c1 + [H]         4.911

## Reduction of the hydroperoxide with hydrogen with [H][H]

substituent      molecule         product             reaction enthalpy (eV)
4-aminophenyl    Nc1ccc(CCOO)cc1  Nc1ccc(CCO)cc1 + O  -3.316
hydroxymethyl    OCCCOO           OCCCO + O           -3.244
trifluoromethyl  OOCCC(F)(F)F     OCCC(F)(F)F + O     -3.299
cyclobutyl       OOCCC1CCC1       OCCC1CCC1 + O       -3.272
isopropyl        CC(C)CCOO        CC(C)CCO + O        -3.254
2-thienyl        OOCCc1cccs1      OCCc1cccs1 + O      -3.326
2-hydroxyethyl   OCCCCOO          OCCCCO + O          -3.260
methyl           CCCOO            CCCO + O            -3.261
cyclopropyl      OOCCC1CC1        OCCC1CC1 + O        -3.295
acetoxy          CC(=O)OCCOO      CC(=O)OCCO + O      -3.152
trimethylsilyl   C[Si](C)(C)CCOO  C[Si](C)(C)CCO + O  -3.237
oxiranyl         OOCCC1CO1        OCCC1CO1 + O        -3.225